Computed isomers of C18H35N3O (isolated molecules, 298.15 K, ±0.3 kcal/mol)

| isomer | enthalpy above the lowest of these (kcal/mol) |
| --- | --- |
| CON[C@@H]1CN[C@@H]2CCC[C@@H](NCC3CCCC3)CC[C@H]2C1 | 0.0 |
| CON[C@@H]1CN[C@@H]2CCC[C@H](NCC3CCCC3)CC[C@H]2C1 | 1.2 |
| CON[C@@H]1CN[C@@H]2CCC[C@H](NCC3CCCC3)CC[C@@H]2C1 | 2.2 |
| CON[C@@H]1CN[C@@H]2CCC[C@@H](NCC3CCCC3)CC[C@@H]2C1 | 3.2 |